**Bonds broken and formed (calculated, gas phase, 298.15 K, bond dissociation enthalpies in kcal/mol, ±0.6 kcal/mol)**

O=C(C=CCC1CC1)C[N+](=O)[O-] + CCl (chloromethane) → C (methane) + O=C(C=CC(Cl)C1CC1)C[N+](=O)[O-]
Broken: H-C in O=C(C=CCC1CC1)C[N+](=O)[O-] 79.2, C-Cl in CCl (chloromethane) 83.6
Formed: H-C in C (methane) 104.7, C-Cl in O=C(C=CC(Cl)C1CC1)C[N+](=O)[O-] 63.0
ΔH = 162.8 - 167.7 = -4.9 kcal/mol